Computed enthalpies of isomers (gas phase, 298.15 K, ±1.2 kJ/mol):

C3H3BrO

isomer: ΔH relative to the lowest isomer listed (kJ/mol)
O=C=CCBr: 0
O=C/C=C/Br: 0
O=C1C[C@@H]1Br: 96

C11H12N6O4S2

CNc1nn(C(C)=O)cc1/N=C(\[C@@H]1CO1)S(=O)(=O)c1cnns1: 0
CNc1nn(C(C)=O)cc1/N=C(/[C@@H]1CO1)S(=O)(=O)c1cnns1: 23